**Tautomeric equilibria (calculated, gas phase, 298.15 K, ±0.4 to 1 kcal/mol)**

tautomer A,tautomer B,ΔH (A to B) (kcal/mol),ΔG (A to B) (kcal/mol)
CC(C)c1cc(C(N)=O)cc(CO)n1,CC(C)=C1C=C(C(=N)O)C=C(CO)N1,32.4,31.7
CC(C)c1cc(C(N)=O)cc(CO)n1,CC(C)c1cc(C(=N)O)cc(CO)n1,11.2,11.5
CC(C)c1cc(C(N)=O)cc(CO)n1,C=C(C)C1=CC(C(N)=O)C=C(CO)N1,29.2,28.9
CC(C)c1cc(C(N)=O)cc(CO)n1,CC(C)=C1C=C(C(N)=O)C=C(CO)N1,21.6,20.5
CC(=O)OCC=CCO,C=C(O)OCC=CCO,27.0,26.1
NNc1occ2nc(C=Cc3ccccc3C=O)nc([N+](=O)[O-])c12,NN=C1OC=C2N=C(C=Cc3ccccc3C=O)N=C([N+](=O)[O-])C21,16.0,15.8
NNc1occ2nc(C=Cc3ccccc3C=O)nc([N+](=O)[O-])c12,NN=c1occ2nc(C=Cc3ccccc3C=O)[nH]c([N+](=O)[O-])c1-2,1.6,1.6
NNc1occ2nc(C=Cc3ccccc3C=O)nc([N+](=O)[O-])c12,NN=c1occ2[nH]c(C=Cc3ccccc3C=O)nc([N+](=O)[O-])c1-2,5.3,5.0
COC(=O)C1CCN(CO)C1,COC(O)=C1CCN(CO)C1,26.9,26.4
CCC=CC(=O)CCC,CC=CCC(O)=CCC,11.3,11.6
CCC=CC(=O)CCC,CC=CC=C(O)CCC,8.1,8.5
CCC=CC(=O)CCC,CCC=CC(O)=CCC,9.5,9.8
CCC=CC(=O)CCC,CC=CCC(=O)CCC,1.1,1.4
O=C1OC(Cl)CC1Br,OC1=C(Br)CC(Cl)O1,22.0,21.7